Enthalpies of isomers, computed (gas phase, 298.15 K)

C9H13F3 (±0.5 kcal/mol):

isomer: enthalpy above the lowest of these (kcal/mol)
- CC(C)(C)CC#CCC(F)(F)F: 38.2
- FC(F)(F)[C@@H]1CC[C@H]2CCC[C@H]21: 0.0

C9H13NO (±0.2 kcal/mol):

- C=C[C@@H](C=O)N/C=C\C1CC1: 0.4
- C=C[C@@H](C=O)N/C=C/C1CC1: 0.0

C17H28N2O4S (±0.3 kcal/mol):

- CN[C@@H]1C[C@@H](C(=O)[C@@H]2CC[C@@H]3OCS[C@H]3C2)CCCC[C@@H]1[N+](=O)[O-]: 2.0
- CN[C@@H]1C[C@@H](C(=O)[C@H]2CC[C@H]3OCS[C@@H]3C2)CCCC[C@H]1[N+](=O)[O-]: 0.7
- CN[C@@H]1C[C@@H](C(=O)[C@@H]2CC[C@@H]3OCS[C@@H]3C2)CCCC[C@@H]1[N+](=O)[O-]: 0.1
- CN[C@@H]1C[C@@H](C(=O)[C@H]2CC[C@@H]3OCS[C@@H]3C2)CCCC[C@@H]1[N+](=O)[O-]: 0.0